## Acidities, computed (gas phase, 298.15 K, from a machine-learned potential, ±0.5 kcal/mol)

### CSCC#CCC(=O)O

| ion formed | atom | deprotonation enthalpy (kcal/mol) |
| --- | --- | --- |
| CSCC#CCC(=O)[O-] | O | 335.9 |
| CSCC#C[CH-]C(=O)O | C | 347.6 |

### NCC1CC1C=O

| ion formed | atom | deprotonation enthalpy (kcal/mol) |
| --- | --- | --- |
| NCC1C[C-]1C=O | C | 372.9 |
| [NH-]CC1CC1C=O | N | 386.4 |

### CC(=O)c1ccc(O)nn1

| ion formed | atom | deprotonation enthalpy (kcal/mol) |
| --- | --- | --- |
| CC(=O)c1ccc([O-])nn1 | O | 331.0 |
| [CH2-]C(=O)c1ccc(O)nn1 | C | 358.4 |